**Proton affinities of C[SiH2]C=O (computed, gas phase, 298.15 K, ±1.6 kJ/mol)**

{"ion_formed": "C[SiH2]C=[OH+]", "atom": "O", "proton_affinity_kj_per_mol": 783}